Reaction enthalpies from bond strengths (computed, gas phase, 298.15 K, bond dissociation enthalpies in kJ/mol, ±2 kJ/mol):

CCOc1ncc[nH]1 + methane (C) → ethane (CC) + COc1ncc[nH]1
Broken: C-C in CCOc1ncc[nH]1 377.8, C-H in methane (C) 438.0
Formed: C-C in ethane (CC) 376.5, C-H in COc1ncc[nH]1 414.9
ΔH = 815.8 - 791.4 = 24.4 kJ/mol

C=CC(=C)C1CCC1 + hydrogen bromide (Br) → C=CC(=C)Br + cyclobutane (C1CCC1)
Broken: C-C in C=CC(=C)C1CCC1 387.1, Br-H in hydrogen bromide (Br) 364.7
Formed: C-Br in C=CC(=C)Br 298.2, C-H in cyclobutane (C1CCC1) 417.6
ΔH = 751.8 - 715.8 = 36.0 kJ/mol